Computed dissociation curves (isolated molecules, molecules kept rigid in the shapes that they have in contact, zero with the same shapes far apart, ±0.4 kJ/mol)

**O=CC(=O)CO and OC=O, O···H**

distance (Å): interaction energy (kJ/mol)
1.36: -14.1
1.56: -46.5
1.76: -53.4
1.96: -49.8
2.16: -42.7
2.46: -31.6
2.76: -22.8
3.26: -13.3
3.76: -8.1
4.76: -3.3
5.76: -1.6
7.76: -0.6

**N/C=C/C(=O)O and C=O, H···O**

1.41: -7.7
1.61: -33.8
1.81: -39.4
2.01: -36.6
2.21: -31.2
2.51: -22.9
2.81: -16.4
3.31: -9.5
3.81: -5.7
4.81: -2.4
5.81: -1.1
7.81: -0.3

**CP(C)[C@@H]1CS1 and O=c1cccc[nH]1, P···H**

2.08: -21.6
2.28: -36.5
2.48: -39.9
2.68: -37.8
2.88: -33.4
3.18: -26.2
3.48: -19.8
3.98: -12.2
4.48: -7.6
5.48: -3.2
6.48: -1.5
8.48: -0.5

**[C-]#[N+]CF and c1cnc[nH]1, C···N**

2.86: -14.6
3.06: -26.3
3.26: -29.0
3.46: -27.5
3.66: -24.6
3.96: -19.6
4.26: -15.4
4.76: -10.3
5.26: -7.1
6.26: -3.7
7.26: -2.2
9.26: -1.0